# Electron affinities of radicals (computed, isolated molecules, 298.15 K, from a machine-learned potential, ±0.5 kcal/mol)

radical: anion; electron affinity (kcal/mol)
- C#CCC([O])=CCOC: C#CCC([O-])=CCOC; 51.2
- C#CCCC([O])=CCO: C#CCCC([O-])=CCO; 52.4
- C#CC=C([O])CCCl: C#CC=C([O-])CCCl; 56.2
- [C]#CC=C(O)CCCl: [C-]#CC=C(O)CCCl; 71.8
- [C]#CCC(O)=CCOC: [C-]#CCC(O)=CCOC; 80.5
- [C]#CCCC(O)=CCO: [C-]#CCCC(O)=CCO; 82.7